# Bond strengths of CC(=O)OCC(=O)CC(N)=O (calculated, gas phase, 298.15 K, some bonds left out, ±0.5 kcal/mol)

bond: radicals formed; bond dissociation enthalpy (kcal/mol)
C-C: [CH3] + NC(=O)CC(=O)CO[C]=O; 97.4
C-O: C[C]=O + NC(=O)CC(=O)C[O]; 101.1
C-O: CC([O])=O + [CH2]C(=O)CC(N)=O; 81.8
C-C: [CH2]OC(C)=O + NC(=O)C[C]=O; 83.9
C-C: CC(=O)OC[C]=O + [CH2]C(N)=O; 82.7
C-C: [CH2]C(=O)COC(C)=O + N[C]=O; 83.1
C-N: CC(=O)OCC(=O)C[C]=O + [NH2]; 101.8
C-H: [CH2]C(=O)OCC(=O)CC(N)=O + [H]; 99.6
C-H: CC(=O)OCC(=O)[CH]C(N)=O + [H]; 93.0
N-H: CC(=O)OCC(=O)CC([NH])=O + [H]; 114.4